# Calculated electron affinities of radicals (gas phase, 298.15 K, ±1.9 kJ/mol)

{"radical": "[N-]=[N+]=CC(=O)[CH]Cl", "anion": "[N-]=[N+]=CC(=O)[CH-]Cl", "electron_affinity_kj_per_mol": 207}
{"radical": "N#CCC1OC1CC[O]", "anion": "N#CCC1OC1CC[O-]", "electron_affinity_kj_per_mol": 253}
{"radical": "O=C([CH]Cl)NO", "anion": "O=C([CH-]Cl)NO", "electron_affinity_kj_per_mol": 214}
{"radical": "O=C(CCl)[N]O", "anion": "O=C(CCl)[N-]O", "electron_affinity_kj_per_mol": 266}
{"radical": "[O]NC(=O)CCl", "anion": "O=C(CCl)N[O-]", "electron_affinity_kj_per_mol": 193}
{"radical": "CSCCC(C)C[NH]", "anion": "CSCCC(C)C[NH-]", "electron_affinity_kj_per_mol": 97}
{"radical": "[O]Cc1cnc[nH]1", "anion": "[O-]Cc1cnc[nH]1", "electron_affinity_kj_per_mol": 247}
{"radical": "OCC1=CN=C[N]1", "anion": "OCc1cnc[n-]1", "electron_affinity_kj_per_mol": 269}
{"radical": "CS[CH]C(=O)C[N+](=O)[O-]", "anion": "CS[CH-]C(=O)C[N+](=O)[O-]", "electron_affinity_kj_per_mol": 231}
{"radical": "[C]#Cc1nc(CN)co1", "anion": "[C-]#Cc1nc(CN)co1", "electron_affinity_kj_per_mol": 353}
{"radical": "C#Cc1nc(C[NH])co1", "anion": "C#Cc1nc(C[NH-])co1", "electron_affinity_kj_per_mol": 99}
{"radical": "[CH2]C(=O)NCB(O)O", "anion": "[CH2-]C(=O)NCB(O)O", "electron_affinity_kj_per_mol": 201}
{"radical": "CC(=O)[N]CB(O)O", "anion": "CC(=O)[N-]CB(O)O", "electron_affinity_kj_per_mol": 283}
{"radical": "CC(=O)NCB([O])O", "anion": "CC(=O)NCB([O-])O", "electron_affinity_kj_per_mol": 323}
{"radical": "N[N]C1CCNCC1", "anion": "N[N-]C1CCNCC1", "electron_affinity_kj_per_mol": 17}
{"radical": "NNC1CC[N]CC1", "anion": "NNC1CC[N-]CC1", "electron_affinity_kj_per_mol": 95}
{"radical": "CSCNCC[NH]", "anion": "CSCNCC[NH-]", "electron_affinity_kj_per_mol": 115}